# Computed conformers of C[C@H](c1cccnn1)c1ncsc1[C@](N)(Cl)Cc1ccncc1 (isolated molecules, atoms numbered as in the SMILES, hydrogens last, ±0.1 kcal/mol)

| conformer | shape | relative energy (kcal/mol) |
| --- | --- | --- |
| 1 | C1-C2-C3-C4 -25°; C1-C2-C9-N10 46°; S12-C13-C14-N15 159°; C13-C14-N15-H32 -172°; C13-C14-C17-C18 -57°; hydrogen bond N15-H···N8 2.13 Å | 0.00 |
| 2 | C1-C2-C3-C4 -55°; C1-C2-C9-N10 53°; S12-C13-C14-N15 -12°; C13-C14-N15-H32 -65°; C13-C14-C17-C18 -177° | 1.99 |
| 3 | C1-C2-C3-C4 -26°; C1-C2-C9-N10 46°; S12-C13-C14-N15 163°; C13-C14-N15-H32 -50°; C13-C14-C17-C18 -176°; hydrogen bond N15-H···N8 2.13 Å | 2.18 |
| 4 | C1-C2-C3-C4 -90°; C1-C2-C9-N10 63°; S12-C13-C14-N15 -30°; C13-C14-N15-H32 -65°; C13-C14-C17-C18 47° | 4.19 |
| 5 | C1-C2-C3-C4 96°; C1-C2-C9-N10 6°; S12-C13-C14-N15 -27°; C13-C14-N15-H32 -59°; C13-C14-C17-C18 -58° | 4.53 |